Conformers, calculated (isolated molecules, atoms numbered as in the SMILES, hydrogens last, ±0.1 kcal/mol)

N[P@@H]Cc1cccs1:

{"conformer": "1", "shape": "H9-N1-P2-C3 161°; N1-P2-C3-C4 50°; P2-C3-C4-C5 -90°", "delta_e_kcal_per_mol": 0.00}
{"conformer": "2", "shape": "H9-N1-P2-C3 -63°; N1-P2-C3-C4 54°; P2-C3-C4-C5 88°", "delta_e_kcal_per_mol": 0.58}
{"conformer": "3", "shape": "H9-N1-P2-C3 98°; N1-P2-C3-C4 -73°; P2-C3-C4-C5 -79°", "delta_e_kcal_per_mol": 1.69}
{"conformer": "4", "shape": "H9-N1-P2-C3 154°; N1-P2-C3-C4 166°; P2-C3-C4-C5 83°", "delta_e_kcal_per_mol": 1.86}
{"conformer": "5", "shape": "H9-N1-P2-C3 -73°; N1-P2-C3-C4 -78°; P2-C3-C4-C5 78°", "delta_e_kcal_per_mol": 2.26}

CC(=O)Nc1cscc1C=O:

{"conformer": "1", "shape": "C1-C2-N4-C5 177°; C2-N4-C5-C6 1°; C8-C9-C10-O11 -180°; hydrogen bond N4-H···O11 2.00 Å", "delta_e_kcal_per_mol": 0.00}
{"conformer": "2", "shape": "C1-C2-N4-C5 1°; C2-N4-C5-C6 -1°; C8-C9-C10-O11 -180°; hydrogen bond N4-H···O11 1.99 Å", "delta_e_kcal_per_mol": 6.37}
{"conformer": "3", "shape": "C1-C2-N4-C5 -177°; C2-N4-C5-C6 -2°; C8-C9-C10-O11 -1°", "delta_e_kcal_per_mol": 7.38}

FC[C@@H]1C[C@@H]1/C=C\Oc1ccccc1:

{"conformer": "1", "shape": "F1-C2-C3-C4 151°; C4-C5-C6-C7 150°; C6-C7-O8-C9 146°; C7-O8-C9-C10 -26°", "delta_e_kcal_per_mol": 0.00}
{"conformer": "2", "shape": "F1-C2-C3-C4 151°; C4-C5-C6-C7 46°; C6-C7-O8-C9 -147°; C7-O8-C9-C10 -155°", "delta_e_kcal_per_mol": 0.22}
{"conformer": "3", "shape": "F1-C2-C3-C4 151°; C4-C5-C6-C7 45°; C6-C7-O8-C9 -154°; C7-O8-C9-C10 26°", "delta_e_kcal_per_mol": 0.26}
{"conformer": "4", "shape": "F1-C2-C3-C4 -85°; C4-C5-C6-C7 -151°; C6-C7-O8-C9 151°; C7-O8-C9-C10 153°", "delta_e_kcal_per_mol": 0.89}

FC[C@@H]1C[C@H]1/C=C\Oc1ccccc1:

{"conformer": "1", "shape": "F1-C2-C3-C4 -82°; C4-C5-C6-C7 -150°; C6-C7-O8-C9 150°; C7-O8-C9-C10 156°", "delta_e_kcal_per_mol": 0.00}
{"conformer": "2", "shape": "F1-C2-C3-C4 -83°; C4-C5-C6-C7 -167°; C6-C7-O8-C9 -62°; C7-O8-C9-C10 157°", "delta_e_kcal_per_mol": 1.18}
{"conformer": "3", "shape": "F1-C2-C3-C4 -82°; C4-C5-C6-C7 33°; C6-C7-O8-C9 -149°; C7-O8-C9-C10 -157°", "delta_e_kcal_per_mol": 1.45}
{"conformer": "4", "shape": "F1-C2-C3-C4 151°; C4-C5-C6-C7 -39°; C6-C7-O8-C9 143°; C7-O8-C9-C10 -25°", "delta_e_kcal_per_mol": 1.46}

C[S@@](=O)COC(=O)/C=C\c1ccc(Cl)cc1:

{"conformer": "1", "shape": "C1-S2-C4-O5 -64°; S2-C4-O5-C6 -90°; C4-O5-C6-O7 -14°; O5-C6-C8-C9 -150°; C8-C9-C10-C11 -148°", "delta_e_kcal_per_mol": 0.00}
{"conformer": "2", "shape": "C1-S2-C4-O5 -61°; S2-C4-O5-C6 101°; C4-O5-C6-O7 2°; O5-C6-C8-C9 6°; C8-C9-C10-C11 39°", "delta_e_kcal_per_mol": 0.68}
{"conformer": "3", "shape": "C1-S2-C4-O5 178°; S2-C4-O5-C6 -79°; C4-O5-C6-O7 -5°; O5-C6-C8-C9 -21°; C8-C9-C10-C11 142°", "delta_e_kcal_per_mol": 0.91}
{"conformer": "4", "shape": "C1-S2-C4-O5 64°; S2-C4-O5-C6 166°; C4-O5-C6-O7 -5°; O5-C6-C8-C9 -45°; C8-C9-C10-C11 -44°", "delta_e_kcal_per_mol": 1.59}

C[Si](C)(C)C(=O)CCC(=O)[Si](C)(C)C:

{"conformer": "1", "shape": "C1-Si2-C5-O6 168°; Si2-C5-C7-C8 -179°; C5-C7-C8-C9 62°; C7-C8-C9-O10 49°; C8-C9-Si11-C12 -116°", "delta_e_kcal_per_mol": 0.00}
{"conformer": "2", "shape": "C1-Si2-C5-O6 174°; Si2-C5-C7-C8 127°; C5-C7-C8-C9 -63°; C7-C8-C9-O10 5°; C8-C9-Si11-C12 -171°", "delta_e_kcal_per_mol": 0.04}
{"conformer": "3", "shape": "C1-Si2-C5-O6 32°; Si2-C5-C7-C8 -158°; C5-C7-C8-C9 65°; C7-C8-C9-O10 14°; C8-C9-Si11-C12 85°", "delta_e_kcal_per_mol": 0.49}
{"conformer": "4", "shape": "C1-Si2-C5-O6 -18°; Si2-C5-C7-C8 -178°; C5-C7-C8-C9 67°; C7-C8-C9-O10 30°; C8-C9-Si11-C12 -142°", "delta_e_kcal_per_mol": 0.60}